Geometry, computed (isolated molecules, Å, at the energy minimum):

33
C11H20O2
H -0.2653 1.1671 3.2604
H 1.6394 -1.6748 1.6205
H -0.3393 -1.3559 -0.0578
C 1.1513 -1.0747 2.3893
H 2.5860 0.5051 2.3788
C -0.1461 -0.4210 -0.5915
C 0.8210 1.2227 3.3486
H 0.0734 -1.2301 2.3154
C 1.1789 0.9703 0.8708
C 1.5044 0.4033 2.2623
H -2.7054 0.5929 -0.8183
C -1.0449 -0.3932 -1.8281
H -3.1714 -0.3935 -2.2024
H 1.1103 2.2721 3.2913
H -1.3584 0.7581 -3.6184
H -1.0367 -2.5570 -2.0014
H -0.5992 1.6519 -0.1516
H 0.3072 0.7958 -3.0361
H -1.4790 -1.7111 -3.4866
C -0.2513 0.7647 0.3738
O 1.2367 -0.4627 -1.0032
H -0.9435 1.7526 -2.2307
H 0.2093 -1.7531 -2.9619
H -2.7217 -1.1705 -0.6848
C -2.4945 -0.3353 -1.3501
H -0.9577 0.5563 1.1752
H 1.4689 -1.4551 3.3593
O 3.2111 0.3108 -0.3009
H 1.4634 2.0224 0.8643
C 2.0201 0.2708 -0.1807
C -0.8210 -1.6825 -2.6176
H 1.0899 0.8504 4.3367
C -0.7362 0.8032 -2.7243

Structure: CC(C)[C@@H]1C[C@@H](C(C)(C)C)OC1=O